**Calculated electron affinities of radicals (isolated molecules, 298.15 K, machine-learned potential, ±0.02 eV)**

| radical | anion | electron affinity (eV) |
| --- | --- | --- |
| [O]C(=O)C1CCCC(CO)C1 | O=C([O-])C1CCCC(CO)C1 | 3.583 |
| O=C(O)[C]1CCCC(CO)C1 | O=C(O)[C-]1CCCC(CO)C1 | 1.704 |
| [O]CC1CCCC(C(=O)O)C1 | O=C(O)C1CCCC(C[O-])C1 | 2.149 |